Conformers of C/N=C(/S)Cc1ccc(OC)cc1 (calculated, gas phase, atoms numbered as in the SMILES, hydrogens last, machine-learned potential, ±0.4 kJ/mol):

conformer: shape | relative energy (kJ/mol)
- 1: N2-C3-S4-H17 0°; N2-C3-C5-C6 66°; C3-C5-C6-C7 40°; C8-C9-O10-C11 1° | 0.0
- 2: N2-C3-S4-H17 0°; N2-C3-C5-C6 68°; C3-C5-C6-C7 49°; C8-C9-O10-C11 0° | 0.0
- 3: N2-C3-S4-H17 1°; N2-C3-C5-C6 -70°; C3-C5-C6-C7 -55°; C8-C9-O10-C11 179° | 0.2
- 4: N2-C3-S4-H17 1°; N2-C3-C5-C6 -70°; C3-C5-C6-C7 -56°; C8-C9-O10-C11 -1° | 0.3
- 5: N2-C3-S4-H17 3°; N2-C3-C5-C6 121°; C3-C5-C6-C7 115°; C8-C9-O10-C11 -1° | 3.5